## Enthalpies of homolysis (computed, isolated molecules, 298.15 K, some bonds left out, machine-learned potential, ±0.02 eV)

### CC(C)OC(=O)CN

bond,radicals formed,enthalpy of homolysis (eV)
C-C,methyl radical ([CH3]) + C[CH]OC(=O)CN,3.894
C-O,CC(C)[O] + NC[C]=O,4.376
C-C,CC(C)O[C]=O + [CH2]N,3.732
C-N,[CH2]C(=O)OC(C)C + amino radical ([NH2]),3.579
C-H,[CH2]C(C)OC(=O)CN + hydrogen atom ([H]),4.461
C-H,C[C](C)OC(=O)CN + hydrogen atom ([H]),4.307
C-H,CC(C)OC(=O)[CH]N + hydrogen atom ([H]),3.511
N-H,CC(C)OC(=O)C[NH] + hydrogen atom ([H]),4.356

### COC1CC(=O)NC1=O

bond,radicals formed,enthalpy of homolysis (eV)
C-O,methyl radical ([CH3]) + [O]C1CC(=O)NC1=O,3.731
C-O,methoxy radical (C[O]) + O=C1[CH]CC(=O)N1,3.397
C-H,[CH2]OC1CC(=O)NC1=O + hydrogen atom ([H]),4.230
C-H,CO[C]1CC(=O)NC1=O + hydrogen atom ([H]),3.688
C-H,COC1[CH]C(=O)NC1=O + hydrogen atom ([H]),4.211

### [SiH3]CC=CCl

bond,radicals formed,enthalpy of homolysis (eV)
C-Si,[SiH3] + [CH2]C=CCl,3.111
C-C,[CH2][SiH3] + [CH]=CCl,4.388
C-Cl,[CH]=CC[SiH3] + chlorine atom ([Cl]),4.181
Si-H,[SiH2]CC=CCl + hydrogen atom ([H]),3.994
C-H,[SiH3][CH]C=CCl + hydrogen atom ([H]),3.679
C-H,[SiH3]C[C]=CCl + hydrogen atom ([H]),4.705
C-H,[SiH3]CC=[C]Cl + hydrogen atom ([H]),4.764

### C#CCPCC(F)F

bond,radicals formed,enthalpy of homolysis (eV)
C-C,[C]#C + [CH2]PCC(F)F,5.207
C-P,C#C[CH2] + FC(F)C[PH],2.690
C-P,C#CC[PH] + [CH2]C(F)F,3.239
C-C,C#CCP[CH2] + F[CH]F,3.946
C-F,C#CCPC[CH]F + fluorine atom ([F]),5.168
C-H,[C]#CCPCC(F)F + hydrogen atom ([H]),5.722
C-H,C#C[CH]PCC(F)F + hydrogen atom ([H]),3.703
P-H,C#CC[P]CC(F)F + hydrogen atom ([H]),3.517
C-H,C#CCP[CH]C(F)F + hydrogen atom ([H]),4.258
C-H,C#CCPC[C](F)F + hydrogen atom ([H]),4.336

### NC(CF)CC(F)(F)F

bond,radicals formed,enthalpy of homolysis (eV)
C-N,amino radical ([NH2]) + FC[CH]CC(F)(F)F,3.767
C-C,N[CH]CC(F)(F)F + [CH2]F,3.640
C-F,[CH2]C(N)CC(F)(F)F + fluorine atom ([F]),4.911
C-C,N[CH]CF + [CH2]C(F)(F)F,3.635
C-C,[CH2]C(N)CF + F[C](F)F,4.345
C-F,NC(CF)C[C](F)F + fluorine atom ([F]),5.517
N-H,[NH]C(CF)CC(F)(F)F + hydrogen atom ([H]),4.412
C-H,N[C](CF)CC(F)(F)F + hydrogen atom ([H]),3.930
C-H,NC([CH]F)CC(F)(F)F + hydrogen atom ([H]),4.366
C-H,NC([CH]C(F)(F)F)CF + hydrogen atom ([H]),4.413

### C#CC(N)C(=O)OCF

bond,radicals formed,enthalpy of homolysis (eV)
C-C,[C]#C + N[CH]C(=O)OCF,4.341
C-N,C#C[CH]C(=O)OCF + amino radical ([NH2]),3.032
C-C,C#C[CH]N + O=[C]OCF,3.129
C-O,C#CC(N)[C]=O + [O]CF,4.071
C-F,C#CC(N)C(=O)O[CH2] + fluorine atom ([F]),4.979
C-H,[C]#CC(N)C(=O)OCF + hydrogen atom ([H]),5.785
C-H,C#C[C](N)C(=O)OCF + hydrogen atom ([H]),3.067
N-H,C#CC([NH])C(=O)OCF + hydrogen atom ([H]),4.469
C-H,C#CC(N)C(=O)O[CH]F + hydrogen atom ([H]),4.419

### NCC1CCCC1=O

bond,radicals formed,enthalpy of homolysis (eV)
C-N,amino radical ([NH2]) + [CH2]C1CCCC1=O,3.762
C-C,[CH2]N + O=C1[CH]CCC1,3.268
N-H,[NH]CC1CCCC1=O + hydrogen atom ([H]),4.347
C-H,N[CH]C1CCCC1=O + hydrogen atom ([H]),3.947
C-H,NC[C]1CCCC1=O + hydrogen atom ([H]),3.891
C-H,NCC1[CH]CCC1=O + hydrogen atom ([H]),4.311
C-H,NCC1C[CH]CC1=O + hydrogen atom ([H]),4.265
C-H,NCC1CC[CH]C1=O + hydrogen atom ([H]),3.964